**Geometry and vibrations of N#CC[C@H](O)[C@H](O)Cc1ccc(Cl)cc1, C11H12ClNO2, calculated (gas phase, Å, at the energy minimum)**

Frequencies (harmonic, cm-1): 27, 37, 52, 67, 109, 145, 157, 174, 244, 280, 324, 339, 349, 370, 376, 403, 417, 441, 461, 470, 537, 570, 632, 643, 699, 732, 815, 829, 848, 878, 898, 953, 967, 974, 987, 1036, 1048, 1080, 1111, 1120, 1126, 1132, 1198, 1203, 1220, 1235, 1254, 1292, 1312, 1317, 1333, 1340, 1377, 1411, 1428, 1440, 1456, 1481, 1492, 1531, 1620, 1647, 2299, 3017, 3030, 3052, 3079, 3109, 3129, 3174, 3180, 3213, 3214, 3801, 3809
Zero-point energy: 559.5 kJ/mol
Entropy at 298.15 K (vibrations below 60 cm^-1 counted as 60): 509.2 J/(mol K)
Rotational constants (GHz): 1.200, 0.228, 0.203

27
N#CC[C@H](O)[C@H](O)Cc1ccc(Cl)cc1
N 1.81 -1.20 -3.40
C 1.82 -1.82 -2.42
C 1.81 -2.56 -1.16
C 2.09 -1.65 0.03
O 1.91 -2.46 1.17
C 1.19 -0.42 0.09
O 1.54 0.20 1.32
C -0.30 -0.73 0.03
C -1.12 0.52 0.19
C -1.65 0.88 1.42
C -2.36 2.07 1.58
C -2.53 2.90 0.49
Cl -3.41 4.38 0.68
C -2.01 2.57 -0.75
C -1.30 1.38 -0.89
H 0.84 -3.04 -1.03
H 2.57 -3.34 -1.20
H 3.12 -1.29 -0.02
H 1.97 -1.87 1.93
H 1.46 0.24 -0.75
H 0.96 0.95 1.46
H -0.54 -1.45 0.81
H -0.53 -1.19 -0.94
H -1.53 0.22 2.27
H -2.78 2.34 2.54
H -2.15 3.23 -1.59
H -0.89 1.12 -1.86